Relaxed molecules, calculated positions (Å). Atoms in no particular order

{"atoms": ["C", "H", "C", "H", "H", "H", "C", "C", "C", "H", "C", "H", "C", "C", "H", "C", "H", "H", "H", "C", "H", "C", "C", "N", "H", "C", "H", "Cl", "C", "C", "H"],
 "positions": [[0.76, -3.2, 0.38], [0.17, 3.06, -5.04], [0.13, 0.12, -1.33], [-1.49, 3.06, -1.85], [0.0, -0.02, 5.15], [-1.13, 1.37, -0.12], [-0.86, 2.21, -2.06], [-1.35, 0.41, 3.48], [0.66, -1.09, 3.48], [1.43, -1.56, 4.08], [0.51, 0.96, -3.58], [-0.78, 3.93, -3.99], [-0.28, 2.08, -3.32], [-0.17, -0.24, 4.1], [0.98, 0.84, -4.55], [0.41, -0.54, 1.06], [-2.2, 0.41, 4.16], [-1.63, -0.06, 2.54], [0.89, -4.23, 0.11], [0.81, -2.82, 1.71], [1.0, -3.56, 2.48], [0.72, 0.0, -2.6], [0.62, -1.48, 2.07], [-0.54, 3.01, -4.33], [1.36, -0.84, -2.81], [0.52, -2.25, -0.62], [0.34, 0.51, 1.33], [-1.04, 2.14, 3.11], [0.36, -0.9, -0.29], [-0.66, 1.24, -1.09], [0.45, -2.56, -1.65]]}

Bonds of each atom but hydrogen, with their lengths:
C1: H19 1.07, C20 1.38, C26 1.40
C3: C22 1.41, C29 1.47, C30 1.39
C7: H4 1.08, C13 1.39, C30 1.39
C8: C14 1.48, H17 1.09, H18 1.09, Cl28 1.80
C9: H10 1.08, C14 1.34, C23 1.46
C11: C13 1.40, H15 1.08, C22 1.39
C13: C7 1.39, C11 1.40, N24 1.40
C14: H5 1.09, C8 1.48, C9 1.34
C16: C23 1.40, H27 1.09, C29 1.40
C20: C1 1.38, H21 1.08, C23 1.40
C22: C3 1.41, C11 1.39, H25 1.08
C23: C9 1.46, C16 1.40, C20 1.40
N24: H2 1.01, H12 1.01, C13 1.40
C26: C1 1.40, C29 1.40, H31 1.08
Cl28: C8 1.80
C29: C3 1.47, C16 1.40, C26 1.40
C30: C3 1.39, H6 1.09, C7 1.39

Double bond: C9=C14
Aromatic bonds: C1:C20, C1:C26, C3:C22, C3:C30, C7:C13, C7:C30, C11:C13, C11:C22, C16:C23, C16:C29, C20:C23, C26:C29

C9=C14 Z: C23 and C8 on the same side

SMILES: Nc1ccc(-c2cccc(/C=C\CCl)c2)cc1

Atoms in the order of the SMILES: N24, C13, C7, C30, C3, C29, C26, C1, C20, C23, C9, C14, C8, Cl28, C16, C22, C11


{"atoms": ["H", "H", "C", "C", "C", "H", "H", "C", "H", "O", "H", "N", "H", "C", "C", "H", "C", "H", "C", "H", "C", "H", "H", "C", "C", "H", "H", "C", "H", "H", "H", "H", "H", "C"],
 "positions": [[-2.03, -1.99, -1.7], [4.47, -1.8, -1.28], [-1.51, -1.66, -0.8], [-2.51, 0.63, -0.98], [1.4, 2.12, 0.78], [-4.23, -1.47, -0.58], [4.57, -1.29, 1.13], [-3.69, -1.16, 0.31], [-3.03, 0.34, -1.89], [-0.88, 2.53, 1.34], [-0.54, -1.27, -1.11], [-0.29, 0.37, 1.02], [-4.29, -0.41, 0.83], [3.14, 0.3, 1.02], [2.24, 0.75, -1.16], [-1.53, -1.05, 1.87], [2.29, 1.05, 0.2], [-3.08, 1.41, -0.48], [-0.04, 1.7, 1.07], [1.33, 2.97, 0.11], [-1.61, -0.18, 1.22], [-3.58, -2.02, 0.96], [1.59, 1.33, -1.8], [3.86, -1.01, -0.87], [3.02, -0.27, -1.69], [-1.35, -2.53, -0.17], [3.19, 0.52, 2.08], [3.92, -0.72, 0.49], [2.97, -0.48, -2.75], [0.46, -0.24, 0.75], [-1.54, 1.05, -1.27], [1.81, 2.48, 1.72], [-2.2, 0.58, 1.74], [-2.32, -0.59, -0.08]]}

Bonds of each atom but hydrogen, with their lengths:
C3: H1 1.09, H11 1.09, H26 1.09, C34 1.52
C4: H9 1.09, H18 1.09, H31 1.10, C34 1.53
C5: C17 1.51, C19 1.53, H20 1.08, H32 1.09
C8: H6 1.09, H13 1.09, H22 1.08, C34 1.53
O10: C19 1.21
N12: C19 1.35, C21 1.44, H30 1.00
C14: C17 1.40, H27 1.08, C28 1.39
C15: C17 1.39, H23 1.08, C25 1.39
C17: C5 1.51, C14 1.40, C15 1.39
C19: C5 1.53, O10 1.21, N12 1.35
C21: N12 1.44, H16 1.09, H33 1.09, C34 1.54
C24: H2 1.08, C25 1.39, C28 1.39
C25: C15 1.39, C24 1.39, H29 1.08
C28: H7 1.08, C14 1.39, C24 1.39
C34: C3 1.52, C4 1.53, C8 1.53, C21 1.54

Double bond: O10=C19
Aromatic bonds: C14:C17, C14:C28, C15:C17, C15:C25, C24:C25, C24:C28

SMILES: CC(C)(C)CNC(=O)Cc1ccccc1

Atoms in the order of the SMILES: C3, C34, C4, C8, C21, N12, C19, O10, C5, C17, C14, C28, C24, C25, C15


{"atoms": ["H", "H", "H", "H", "C", "C", "O", "C", "C", "C", "C", "H", "H", "C", "C", "S", "H", "H"],
 "positions": [[-2.5, 0.45, -0.92], [-1.97, -2.57, -1.52], [2.6, 1.28, 2.92], [2.16, -0.23, 0.8], [0.17, 0.6, 0.72], [1.67, 1.25, 2.38], [-1.77, -2.2, -2.39], [0.27, -1.06, -1.38], [-1.56, -0.06, -1.08], [-1.08, -0.99, -2.17], [0.58, 2.01, 2.71], [1.16, -0.7, -1.91], [-0.98, -0.53, -3.15], [1.43, 0.44, 1.23], [-0.38, -0.08, -0.43], [-0.73, 1.74, 1.64], [0.48, 2.7, 3.53], [0.47, -2.04, -0.96]]}

Bonds of each atom but hydrogen, with their lengths:
C5: C14 1.37, C15 1.44, S16 1.72
C6: H3 1.08, C11 1.37, C14 1.43
O7: H2 0.97, C10 1.41
C8: C10 1.57, H12 1.10, C15 1.51, H18 1.08
C9: H1 1.08, C10 1.51, C15 1.35
C10: O7 1.41, C8 1.57, C9 1.51, H13 1.09
C11: C6 1.37, S16 1.71, H17 1.08
C14: H4 1.08, C5 1.37, C6 1.43
C15: C5 1.44, C8 1.51, C9 1.35
S16: C5 1.72, C11 1.71

Double bond: C9=C15
Aromatic bonds: C5:C14, C5:S16, C6:C11, C6:C14, C11:S16

SMILES: O[C@H]1C=C(c2cccs2)C1

Atoms in the order of the SMILES: O7, C10, C9, C15, C5, C14, C6, C11, S16, C8


{"atoms": ["O", "H", "H", "H", "H", "C", "H", "C", "H", "F", "C", "C", "H", "C", "H", "H", "C", "C", "C", "C", "H", "H", "H", "C", "C", "H", "C", "C"],
 "positions": [[2.01, 0.95, 1.06], [0.53, 1.06, 3.13], [-1.52, 1.93, 4.27], [0.6, -2.0, -2.72], [-1.35, -3.42, -3.03], [0.91, -0.18, -0.68], [-0.99, -0.96, -0.26], [-0.33, 1.13, 1.17], [-2.14, -2.69, -1.53], [-3.67, 2.62, 3.03], [-2.58, 2.13, 2.42], [3.13, -1.31, -1.05], [2.67, -2.29, -1.18], [-2.59, 1.99, 1.04], [2.68, 0.77, -1.37], [4.05, -1.29, -1.63], [-0.14, -0.99, -0.94], [-1.48, 1.8, 3.19], [-1.46, 1.48, 0.42], [2.18, -0.2, -1.49], [-1.44, 1.38, -0.65], [3.39, -1.19, 0.0], [1.95, -0.3, -2.55], [-1.3, -2.72, -2.21], [0.94, 0.65, 0.55], [-3.46, 2.29, 0.48], [-0.35, 1.31, 2.56], [-0.23, -1.93, -2.03]]}

Bonds of each atom but hydrogen, with their lengths:
O1: C25 1.22
C6: C17 1.35, C20 1.51, C25 1.48
C8: C19 1.40, C25 1.49, C27 1.40
F10: C11 1.34
C11: F10 1.34, C14 1.39, C18 1.38
C12: H13 1.09, H16 1.09, C20 1.53, H22 1.09
C14: C11 1.39, C19 1.39, H26 1.08
C17: C6 1.35, H7 1.09, C28 1.44
C18: H3 1.09, C11 1.38, C27 1.38
C19: C8 1.40, C14 1.39, H21 1.07
C20: C6 1.51, C12 1.53, H15 1.10, H23 1.09
C24: H5 1.08, H9 1.08, C28 1.34
C25: O1 1.22, C6 1.48, C8 1.49
C27: H2 1.08, C8 1.40, C18 1.38
C28: H4 1.08, C17 1.44, C24 1.34

Double bonds: O1=C25, C6=C17, C24=C28
Aromatic bonds: C8:C19, C8:C27, C11:C14, C11:C18, C14:C19, C18:C27

C17=C6 E: C28 and C25 on opposite sides

SMILES: C=C/C=C(\CC)C(=O)c1ccc(F)cc1

Atoms in the order of the SMILES: C24, C28, C17, C6, C20, C12, C25, O1, C8, C27, C18, C11, F10, C14, C19


{"atoms": ["C", "C", "H", "C", "C", "C", "H", "C", "H", "H", "H", "H", "C", "C", "H", "C", "H", "N", "H", "H", "C", "C", "H", "C"],
 "positions": [[1.02, 1.77, 0.69], [1.67, 1.85, -0.54], [3.23, 3.73, 2.36], [-0.14, -2.15, -1.03], [-2.61, -3.07, -0.89], [-0.23, 1.03, 0.9], [1.25, 1.38, -1.42], [2.83, 2.6, -0.65], [-4.28, -3.97, -1.79], [1.32, -0.73, -0.57], [-1.54, -0.57, 0.61], [-0.93, 1.49, 1.58], [2.77, 3.19, 1.54], [-0.56, -0.17, 0.38], [-4.66, -2.82, -0.5], [1.6, 2.48, 1.75], [3.34, 2.67, -1.6], [3.4, 3.25, 0.37], [1.14, 2.47, 2.73], [0.56, -2.74, -1.6], [0.29, -1.01, -0.45], [-1.48, -2.64, -0.95], [-4.02, -4.42, -0.1], [-3.96, -3.6, -0.82]]}

Bonds of each atom but hydrogen, with their lengths:
C1: C2 1.39, C6 1.47, C16 1.40
C2: C1 1.39, H7 1.08, C8 1.39
C4: H20 1.08, C21 1.35, C22 1.43
C5: C22 1.21, C24 1.45
C6: C1 1.47, H12 1.08, C14 1.35
C8: C2 1.39, H17 1.08, N18 1.34
C13: H3 1.08, C16 1.38, N18 1.33
C14: C6 1.35, H11 1.08, C21 1.45
C16: C1 1.40, C13 1.38, H19 1.08
N18: C8 1.34, C13 1.33
C21: C4 1.35, H10 1.07, C14 1.45
C22: C4 1.43, C5 1.21
C24: C5 1.45, H9 1.09, H15 1.10, H23 1.09

Double bonds: C4=C21, C6=C14
Triple bond: C5#C22
Aromatic bonds: C1:C2, C1:C16, C2:C8, C8:N18, C13:C16, C13:N18

C4=C21 Z: C22 and C14 on the same side
C14=C6 Z: C21 and C1 on the same side

SMILES: CC#C/C=C\C=C/c1ccncc1

Atoms in the order of the SMILES: C24, C5, C22, C4, C21, C14, C6, C1, C2, C8, N18, C13, C16


{"atoms": ["H", "H", "C", "C", "C", "H", "C", "C", "O", "C", "C", "H", "H", "H", "H", "H", "C", "H", "H", "C", "C", "C", "O"],
 "positions": [[-1.08, -1.59, -0.62], [-1.94, -1.87, 2.36], [-0.81, 2.3, -0.93], [0.0, -0.95, 1.92], [0.09, 2.63, -1.92], [-0.33, -0.02, 2.39], [0.63, 0.5, -0.16], [-1.2, -1.79, 1.57], [2.85, -2.09, 0.35], [1.93, -1.41, 0.53], [-0.55, 1.24, -0.06], [-1.28, 0.99, 0.7], [1.99, 2.15, -2.81], [0.57, -1.49, 2.69], [-0.11, 3.45, -2.6], [2.47, 0.31, -1.27], [1.54, 0.85, -1.17], [-1.73, 2.85, -0.82], [-2.67, -2.28, 0.01], [-1.63, -2.04, 0.2], [1.28, 1.9, -2.04], [0.9, -0.62, 0.76], [-0.91, -3.03, 0.93]]}

Bonds of each atom but hydrogen, with their lengths:
C3: C5 1.38, C11 1.40, H18 1.08
C4: H6 1.09, C8 1.51, H14 1.10, C22 1.50
C5: C3 1.38, H15 1.08, C21 1.40
C7: C11 1.40, C17 1.40, C22 1.47
C8: H2 1.09, C4 1.51, C20 1.46, O23 1.43
O9: C10 1.16
C10: O9 1.16, C22 1.32
C11: C3 1.40, C7 1.40, H12 1.08
C17: C7 1.40, H16 1.08, C21 1.39
C20: H1 1.09, C8 1.46, H19 1.08, O23 1.43
C21: C5 1.40, H13 1.08, C17 1.39
C22: C4 1.50, C7 1.47, C10 1.32
O23: C8 1.43, C20 1.43

Double bonds: O9=C10, C10=C22
Aromatic bonds: C3:C5, C3:C11, C5:C21, C7:C11, C7:C17, C17:C21

SMILES: O=C=C(C[C@H]1CO1)c1ccccc1

Atoms in the order of the SMILES: O9, C10, C22, C4, C8, C20, O23, C7, C11, C3, C5, C21, C17